## Computed geometry (isolated molecules, Å, at the energy minimum)

31
C11H18OS
H 2.390 -0.296 -1.695
H -3.639 1.717 -2.338
C -2.423 0.551 -1.025
S -0.355 -1.188 -0.761
H 0.685 -3.726 1.221
C 2.023 0.177 -0.790
H -5.221 3.275 -1.627
H -3.089 -0.257 -0.747
C 2.330 1.447 -0.525
C -4.612 3.433 -0.731
C 3.136 -1.820 1.411
C -3.056 1.842 -1.414
H 2.954 2.025 -1.191
O -3.918 2.261 -0.375
H 3.140 -3.992 1.660
H -5.260 3.693 0.101
C -1.101 0.369 -1.037
H -3.921 4.260 -0.921
H 2.153 -2.528 -0.401
C 1.179 -0.680 0.092
H 3.030 -0.954 2.066
H 4.118 -1.796 0.945
C 1.264 -2.872 1.560
H 0.893 -0.129 0.991
H -2.288 2.601 -1.607
H 1.965 1.936 0.369
C 1.899 -1.953 0.493
C 2.684 -3.117 2.118
H 0.661 -2.285 2.253
H 2.804 -3.176 3.197
H -0.426 1.180 -1.292

Structure: C=C[C@@H](S/C=C/COC)C1CCC1

28
C11H14O2S
H -2.624 3.571 -0.825
C -1.987 2.908 -1.410
H 0.411 -1.676 3.933
H 2.195 -1.200 -0.425
C -1.985 1.532 -0.820
C 1.905 -0.419 0.267
C -0.856 0.885 -0.517
H 1.293 -5.118 1.470
H -1.517 1.273 -3.454
H 0.547 0.079 1.842
H -0.967 3.313 -1.404
C -1.663 2.334 -3.664
C 0.696 -0.705 1.100
S -0.814 -0.769 0.048
H -2.131 2.449 -4.637
H 0.110 1.353 -0.675
C 1.087 -4.164 1.918
O 1.063 -3.103 1.067
H -2.949 1.058 -0.671
H -0.684 2.826 -3.675
H 2.299 1.510 1.022
C 0.637 -2.347 3.122
O -2.519 2.944 -2.722
C 0.787 -2.001 1.819
C 0.835 -3.764 3.186
C 2.586 0.725 0.334
H 0.793 -4.394 4.057
H 3.451 0.899 -0.289

Structure: C=C[C@@H](S/C=C/COC)c1ccco1

30
C12H15NOS
C 1.363 -2.641 -0.913
N 3.057 -3.834 0.308
H 3.292 -0.521 0.866
H -2.246 0.711 1.621
C -2.120 2.004 -0.073
C 1.312 0.161 -2.279
C -2.863 1.449 1.093
C -1.136 1.380 -0.727
H -0.660 1.838 -1.585
H -2.435 2.982 -0.413
H -3.775 0.934 0.759
H -4.850 1.556 2.766
H 0.515 -2.692 -1.582
H -3.329 1.369 3.666
S -0.604 -0.244 -0.345
H 1.895 1.468 -3.823
C 1.166 -0.119 -0.817
H 1.675 -4.764 -0.894
C -3.928 2.062 3.068
C 2.012 -3.805 -0.523
H 0.980 -0.622 -2.950
C 1.805 1.302 -2.760
H 2.137 2.092 -2.099
H 4.327 -2.693 1.451
C 1.814 -1.419 -0.419
O -3.208 2.518 1.946
H -4.177 2.931 3.669
H 1.603 0.694 -0.238
C 3.481 -2.658 0.777
C 2.900 -1.439 0.448

Structure: C=C[C@@H](S/C=C\COC)c1ccncc1

34
C15H18S
H 2.396 -1.508 1.387
C -1.583 -1.851 0.874
C 0.611 2.302 -0.740
C 1.867 1.995 -1.260
C -2.847 -1.766 1.674
H -3.694 -1.508 1.042
C 1.995 1.425 -2.523
S 0.155 -0.744 2.692
H -0.382 3.546 0.682
H 0.037 2.138 2.703
H -0.636 -1.673 -1.012
C 0.320 0.480 1.452
C -1.553 -1.624 -0.442
H 2.764 -2.832 0.144
C 0.862 1.155 -3.283
H -2.458 -1.369 -0.976
C -0.396 1.459 -2.773
H 2.751 2.198 -0.668
H -1.498 2.253 -1.111
H 2.976 1.193 -2.912
H -2.752 -1.016 2.459
C -0.518 2.027 -1.510
H -0.593 -2.917 2.413
H -1.282 1.254 -3.359
C 0.464 2.854 0.651
C 2.048 -2.333 0.781
C -0.330 -2.170 1.656
H -3.058 -2.720 2.162
H 0.959 0.713 -4.265
C 0.781 -2.736 0.813
C 0.251 1.790 1.698
H 1.348 3.442 0.912
H 0.473 -3.565 0.185
H 0.523 0.110 0.455

Structure: C=C[C@@H](S/C=C/Cc1ccccc1)C(=C)C

34
C15H18S
C -1.988 2.598 -0.369
H -1.343 4.049 1.067
H 2.241 -1.417 3.817
H 0.146 1.398 -1.181
H 5.046 -3.513 1.355
H 3.566 -3.196 -0.594
C 4.111 -2.983 1.472
C -2.941 0.836 -1.929
C 1.105 -0.478 -1.113
C -2.513 1.193 -0.542
C -4.200 0.559 -2.261
H -1.584 4.469 -1.237
C 2.536 -1.805 2.852
S -1.322 -0.062 0.075
C 3.743 -2.486 2.715
H 1.522 -2.524 -1.522
H 1.971 -0.084 -1.632
H -2.264 3.188 -2.382
H -3.357 1.058 0.141
C 3.276 -2.803 0.372
H -0.657 2.434 1.308
H 0.772 -1.089 1.865
C 1.160 -1.916 -0.691
H -4.995 0.592 -1.527
H -4.468 0.287 -3.272
C 1.707 -1.625 1.753
C -1.551 2.983 1.014
H -2.325 2.740 1.745
H 4.387 -2.629 3.571
C -1.937 3.458 -1.389
H 0.152 -2.259 -0.449
C 2.066 -2.125 0.500
H -2.157 0.788 -2.676
C 0.098 0.364 -0.859

Structure: C=C[C@@H](S/C=C\Cc1ccccc1)C(=C)C